Bond lengths and angles (calculated, isolated molecules, atoms numbered as in the SMILES, hydrogens last)

CC(=O)N[C@@H]1C[C@H](F)C[C@H](C(C)=O)N1C=O:

bond: length (Å)
C1-C2: 1.507
C2=O3: 1.224
C2-N4: 1.353
N4-C5: 1.451
C5-C6: 1.529
C6-C7: 1.512
C7-F8: 1.400
C7-C9: 1.512
C9-C10: 1.529
C10-C11: 1.532
C11-C12: 1.504
C11=O13: 1.210
C10-N14: 1.448
N14-C15: 1.366
C15=O16: 1.212
N14-C5: 1.450
C1-H17: 1.087
C1-H18: 1.087
C1-H19: 1.088
N4-H20: 1.009
C5-H21: 1.090
C6-H22: 1.092
C6-H23: 1.088
C7-H24: 1.090
C9-H25: 1.090
C9-H26: 1.089
C10-H27: 1.093
C12-H28: 1.089
C12-H29: 1.085
C12-H30: 1.091
C15-H31: 1.099

angle: value (degrees)
C1-C2-O3: 122.5
C1-C2-N4: 115.8
O3-C2-N4: 121.7
C2-N4-C5: 119.9
N4-C5-C6: 112.8
N4-C5-N14: 110.4
C6-C5-N14: 111.2
C5-C6-C7: 113.7
C6-C7-F8: 109.8
C6-C7-C9: 111.5
F8-C7-C9: 107.5
C7-C9-C10: 110.9
C9-C10-C11: 113.3
C9-C10-N14: 110.6

CC(=O)N[C@@H]1C[C@@H](F)SC[C@@H]1CS[C@H]1NCCCS1:

bond: length (Å)
C1-C2: 1.509
C2=O3: 1.224
C2-N4: 1.353
N4-C5: 1.459
C5-C6: 1.526
C6-C7: 1.514
C7-F8: 1.393
C7-S9: 1.788
S9-C10: 1.808
C10-C11: 1.525
C11-C12: 1.524
C12-S13: 1.808
S13-C14: 1.859
C14-N15: 1.423
N15-C16: 1.451
C16-C17: 1.523
C17-C18: 1.522
C18-S19: 1.812
C11-C5: 1.540
S19-C14: 1.812
C1-H20: 1.088
C1-H21: 1.087
C1-H22: 1.089
N4-H23: 1.004
C5-H24: 1.093
C6-H25: 1.093
C6-H26: 1.092
C7-H27: 1.089
C10-H28: 1.090
C10-H29: 1.089
C11-H30: 1.090
C12-H31: 1.092
C12-H32: 1.091
C14-H33: 1.088
N15-H34: 1.012
C16-H35: 1.100
C16-H36: 1.090
C17-H37: 1.092
C17-H38: 1.090
C18-H39: 1.089
C18-H40: 1.090

angle: value (degrees)
C1-C2-O3: 121.5
C1-C2-N4: 115.9
O3-C2-N4: 122.5
C2-N4-C5: 124.4
N4-C5-C6: 106.3
N4-C5-C11: 113.0
C6-C5-C11: 113.6
C5-C6-C7: 114.0
C6-C7-F8: 107.9
C6-C7-S9: 113.6
F8-C7-S9: 111.1
C7-S9-C10: 97.8
S9-C10-C11: 114.2
C10-C11-C12: 113.4

CC(=O)N[C@@H]1C[C@@H]2[C@@H](CCC[C@H]2C(=O)Nc2ccnnn2)[C@H](N)C1:

bond: length (Å)
C1-C2: 1.509
C2=O3: 1.222
C2-N4: 1.356
N4-C5: 1.454
C5-C6: 1.531
C6-C7: 1.525
C7-C8: 1.530
C8-C9: 1.538
C9-C10: 1.536
C10-C11: 1.521
C11-C12: 1.530
C12-C13: 1.513
C13=O14: 1.216
C13-N15: 1.379
N15-C16: 1.383
C16:C17: 1.389
C17:C18: 1.378
C18:N19: 1.338
N19:N20: 1.320
N20:N21: 1.316
C8-C22: 1.532
C22-N23: 1.473
C22-C24: 1.531
C24-C5: 1.528
C12-C7: 1.558
N21:C16: 1.340
C1-H25: 1.088
C1-H26: 1.088
C1-H27: 1.088
N4-H28: 1.009
C5-H29: 1.089
C6-H30: 1.091
C6-H31: 1.093
C7-H32: 1.094
C8-H33: 1.095
C9-H34: 1.091
C9-H35: 1.091
C10-H36: 1.089
C10-H37: 1.092
C11-H38: 1.091
C11-H39: 1.091
C12-H40: 1.094
N15-H41: 1.008
C17-H42: 1.076
C18-H43: 1.081
C22-H44: 1.097
N23-H45: 1.013
N23-H46: 1.013
C24-H47: 1.093
C24-H48: 1.091

angle: value (degrees)
C1-C2-O3: 121.9
C1-C2-N4: 115.7
O3-C2-N4: 122.4
C2-N4-C5: 120.7
N4-C5-C6: 111.0
N4-C5-C24: 110.3
C6-C5-C24: 110.7
C5-C6-C7: 110.2
C6-C7-C8: 110.9
C6-C7-C12: 113.2
C8-C7-C12: 110.9
C7-C8-C9: 112.1
C7-C8-C22: 111.0
C9-C8-C22: 111.0